Calculated enthalpies of homolysis (isolated molecules, 298.15 K, some bonds left out, machine-learned potential, ±0.5 kcal/mol)

**OC1CCC(S)CC1**

{"bond": "C-O", "radicals_formed": "[OH] + SC1CC[CH]CC1", "enthalpy_of_homolysis_kcal_per_mol": 95.8}
{"bond": "C-S", "radicals_formed": "OC1CC[CH]CC1 + [SH]", "enthalpy_of_homolysis_kcal_per_mol": 74.9}
{"bond": "O-H", "radicals_formed": "[O]C1CCC(S)CC1 + [H]", "enthalpy_of_homolysis_kcal_per_mol": 105.9}
{"bond": "C-H", "radicals_formed": "O[C]1CCC(S)CC1 + [H]", "enthalpy_of_homolysis_kcal_per_mol": 94.2}
{"bond": "C-H", "radicals_formed": "OC1[CH]CC(S)CC1 + [H]", "enthalpy_of_homolysis_kcal_per_mol": 100.1}
{"bond": "C-H", "radicals_formed": "OC1C[CH]C(S)CC1 + [H]", "enthalpy_of_homolysis_kcal_per_mol": 98.6}
{"bond": "C-H", "radicals_formed": "OC1CC[C](S)CC1 + [H]", "enthalpy_of_homolysis_kcal_per_mol": 93.5}
{"bond": "S-H", "radicals_formed": "OC1CCC([S])CC1 + [H]", "enthalpy_of_homolysis_kcal_per_mol": 87.8}

**C=Cc1cnc[nH]1**

{"bond": "C-C", "radicals_formed": "[CH]=C + [c]1cnc[nH]1", "enthalpy_of_homolysis_kcal_per_mol": 125.3}
{"bond": "C-H", "radicals_formed": "[CH]=Cc1cnc[nH]1 + [H]", "enthalpy_of_homolysis_kcal_per_mol": 110.9}
{"bond": "C-H", "radicals_formed": "C=[C]c1cnc[nH]1 + [H]", "enthalpy_of_homolysis_kcal_per_mol": 104.5}
{"bond": "C-H", "radicals_formed": "C=Cc1[c]nc[nH]1 + [H]", "enthalpy_of_homolysis_kcal_per_mol": 117.4}
{"bond": "C-H", "radicals_formed": "C=Cc1cn[c][nH]1 + [H]", "enthalpy_of_homolysis_kcal_per_mol": 116.7}
{"bond": "N-H", "radicals_formed": "C=CC1=CN=C[N]1 + [H]", "enthalpy_of_homolysis_kcal_per_mol": 90.8}

**Cc1cnc(N)nc1**

{"bond": "C-C", "radicals_formed": "[CH3] + Nc1nc[c]cn1", "enthalpy_of_homolysis_kcal_per_mol": 105.9}
{"bond": "C-N", "radicals_formed": "Cc1cn[c]nc1 + [NH2]", "enthalpy_of_homolysis_kcal_per_mol": 110.7}
{"bond": "C-H", "radicals_formed": "[CH2]c1cnc(N)nc1 + [H]", "enthalpy_of_homolysis_kcal_per_mol": 89.6}
{"bond": "C-H", "radicals_formed": "Cc1[c]nc(N)nc1 + [H]", "enthalpy_of_homolysis_kcal_per_mol": 105.9}
{"bond": "N-H", "radicals_formed": "Cc1cnc([NH])nc1 + [H]", "enthalpy_of_homolysis_kcal_per_mol": 102.4}

**CNCOC1(N)CN1**

{"bond": "C-N", "radicals_formed": "[CH3] + [NH]COC1(N)CN1", "enthalpy_of_homolysis_kcal_per_mol": 84.1}
{"bond": "C-N", "radicals_formed": "C[NH] + [CH2]OC1(N)CN1", "enthalpy_of_homolysis_kcal_per_mol": 85.4}
{"bond": "C-O", "radicals_formed": "CNC[O] + N[C]1CN1", "enthalpy_of_homolysis_kcal_per_mol": 93.1}
{"bond": "C-N", "radicals_formed": "CNCO[C]1CN1 + [NH2]", "enthalpy_of_homolysis_kcal_per_mol": 95.7}
{"bond": "C-H", "radicals_formed": "[CH2]NCOC1(N)CN1 + [H]", "enthalpy_of_homolysis_kcal_per_mol": 93.1}
{"bond": "N-H", "radicals_formed": "C[N]COC1(N)CN1 + [H]", "enthalpy_of_homolysis_kcal_per_mol": 95.3}
{"bond": "C-H", "radicals_formed": "CN[CH]OC1(N)CN1 + [H]", "enthalpy_of_homolysis_kcal_per_mol": 96.6}
{"bond": "N-H", "radicals_formed": "CNCOC1([NH])CN1 + [H]", "enthalpy_of_homolysis_kcal_per_mol": 97.3}
{"bond": "C-H", "radicals_formed": "CNCOC1(N)[CH]N1 + [H]", "enthalpy_of_homolysis_kcal_per_mol": 105.0}
{"bond": "N-H", "radicals_formed": "CNCOC1(N)C[N]1 + [H]", "enthalpy_of_homolysis_kcal_per_mol": 97.2}